## Enthalpies of isomers, calculated (isolated molecules, 298.15 K, ±1.3 kJ/mol)

### C10H19Cl2N3O4S

isomer: enthalpy above the lowest of these (kJ/mol)
CO[C@H]1CC[C@H]([C@](C)(Cl)CCl)[C@@](C(N)=O)(S(N)(=O)=O)N1: 0
CO[C@H]1CC[C@@H]([C@](C)(Cl)CCl)[C@](C(N)=O)(S(N)(=O)=O)N1: 7
CO[C@H]1CC[C@@H]([C@](C)(Cl)CCl)[C@@](C(N)=O)(S(N)(=O)=O)N1: 16
CO[C@H]1CC[C@H]([C@@](C)(Cl)CCl)[C@@](C(N)=O)(S(N)(=O)=O)N1: 17

### C10H20N2O2

CC(C)[C@]1(CCO)CCN(/C=N/O)C1: 0
CC(C)[C@]1(CCO)CCN(/C=N\O)C1: 6

### C18H29N3O2

CC[C@H]1CC[C@H](C(C)=O)C[C@H]1O[C@@H](C)[C@@H](C)c1nccnc1N: 0
CC[C@H]1CC[C@H](C(C)=O)C[C@H]1O[C@@H](C)[C@H](C)c1nccnc1N: 3
CC[C@H]1CC[C@H](C(C)=O)C[C@H]1O[C@H](C)[C@@H](C)c1nccnc1N: 5
CC[C@H]1CC[C@H](C(C)=O)C[C@H]1O[C@H](C)[C@H](C)c1nccnc1N: 10

### C8H15NO

CCN1CC[C@H](C)CC1=O: 0
O[C@H]1CCC[C@@H](C2CC2)N1: 127
NC[C@H]1CO[C@@H](C2CC2)C1: 183
C=C[C@H]1C[C@@H](N(C)C)CO1: 206

### C17H30N2O

CN([C@H]1CCCC[C@H]2CC[C@H]2C1)[C@]12CCN[C@H]1COC2: 0
CN([C@H]1CCCC[C@H]2CC[C@H]2C1)[C@@]12CCN[C@H]1COC2: 70
CN([C@H]1CCCC[C@H]2CC[C@@H]2C1)[C@]12CCN[C@@H]1COC2: 71
CN([C@H]1CCCC[C@H]2CC[C@@H]2C1)[C@@]12CCN[C@H]1COC2: 72

### C14H21N3O3S

O=S(=O)(N[C@H]1CCN[C@H]2CCCO[C@@H]2C1)c1cccnc1: 0
O=S(=O)(N[C@H]1CCN[C@@H]2CCCO[C@H]2C1)c1cccnc1: 11
O=S(=O)(N[C@H]1CCN[C@@H]2CCCO[C@@H]2C1)c1cccnc1: 27
O=S(=O)(N[C@H]1CCN[C@H]2CCCO[C@H]2C1)c1cccnc1: 30

### C13H11F3N2O4

O=[N+]([O-])[C@H]1C[C@]1(C#Cc1ccccn1)[C@@H](CO)OC(F)(F)F: 0
O=[N+]([O-])[C@H]1C[C@]1(C#Cc1ccccn1)[C@H](CO)OC(F)(F)F: 4
O=[N+]([O-])[C@H]1C[C@@]1(C#Cc1ccccn1)[C@@H](CO)OC(F)(F)F: 9
O=[N+]([O-])[C@H]1C[C@@]1(C#Cc1ccccn1)[C@H](CO)OC(F)(F)F: 11

### C11H23ClN2O3SSi

C[C@H]1[C@H](Cl)CCC[C@]1(/C=N/O)[Si](C)(C)CS(N)(=O)=O: 0
C[C@H]1[C@H](Cl)CCC[C@]1(/C=N\O)[Si](C)(C)CS(N)(=O)=O: 1
C[C@H]1[C@H](Cl)CCC[C@@]1(/C=N/O)[Si](C)(C)CS(N)(=O)=O: 2
C[C@H]1[C@H](Cl)CCC[C@@]1(/C=N\O)[Si](C)(C)CS(N)(=O)=O: 14